Calculated reaction energies (gas phase, 298.15 K, ±0.5 to 1 kcal/mol)

reaction: type; reaction enthalpy (kcal/mol); ΔG (kcal/mol)
O=C(O)CC(=O)OF + chlorine (ClCl) → O=C(O)C(Cl)C(=O)OF + hydrogen chloride (Cl): chlorination of a saturated carbon; -19.9; -19.2
O=C(O)CC(=O)OF + methylamine (CN) → CNC(=O)CC(=O)OF + water (O): condensation of the acid with methylamine; -10.5; -9.6
O=C(O)CC(=O)OF + methanol (CO) → COC(=O)CC(=O)OF + water (O): esterification with methanol; -5.6; -4.3
O=C(O)CC(=O)OF + methane (C) → CCC(=O)OF + formic acid (O=CO): exchange of groups with methane; 4.2; 2.3
O=C(O)CC(=O)OOC(F)(F)F + methanol (CO) → COC(=O)CC(=O)OOC(F)(F)F + water (O): esterification with methanol; -5.6; -4.2
O=C(O)CC(=O)OOC(F)(F)F → CC(=O)OOC(F)(F)F + carbon dioxide (O=C=O): loss of carbon dioxide; -11.9; -23.3
O=C(O)CC(=O)OOC(F)(F)F + chlorine (ClCl) → O=C(O)C(Cl)C(=O)OOC(F)(F)F + hydrogen chloride (Cl): chlorination of a saturated carbon; -19.9; -19.2
O=C(O)CC(=O)OOC(F)(F)F + methane (C) → acetic acid (CC(=O)O) + CC(=O)OOC(F)(F)F: exchange of groups with methane; -2.8; -6.3
O=C(O)CC(=O)OOC(F)(F)F + methane (C) → propionic acid (CCC(=O)O) + O=COOC(F)(F)F: exchange of groups with methane; 5.4; 2.8
O=C(O)CC(=O)OOC(F)(F)F + methylamine (CN) → CNC(=O)CC(=O)OOC(F)(F)F + water (O): condensation of the acid with methylamine; -10.2; -9.2
O=C(O)CC(=O)OOC(F)(F)F + hydrogen ([H][H]) → malonic acid (O=C(O)CC(=O)O) + OC(F)(F)F: reduction of the peroxide with hydrogen; -85.2; -89.0
O=C(O)CC(=O)OOc1ccccc1 + hydrogen ([H][H]) → malonic acid (O=C(O)CC(=O)O) + phenol (Oc1ccccc1): reduction of the peroxide with hydrogen; -78.3; -82.1
O=C(O)CC(=O)OOc1ccccc1 + chlorine (ClCl) → O=C(O)C(Cl)C(=O)OOc1ccccc1 + hydrogen chloride (Cl): chlorination of a saturated carbon; -19.8; -18.9
O=C(O)CC(=O)OOc1ccccc1 → CC(=O)OOc1ccccc1 + carbon dioxide (O=C=O): loss of carbon dioxide; -10.1; -21.6
O=C(O)CC(=O)OOc1ccccc1 + nitric acid (O[N+](=O)[O-]) → O=C(O)CC(=O)OOc1ccccc1[N+](=O)[O-] + water (O): nitration of the aromatic ring with nitric acid; -24.9; -22.6
O=C(O)CC(=O)OOc1ccccc1 + methanol (CO) → COC(=O)CC(=O)OOc1ccccc1 + water (O): esterification with methanol; -6.0; -4.0
O=C(O)CC(=O)OOc1ccccc1 + nitric acid (O[N+](=O)[O-]) → O=C(O)CC(=O)OOc1cccc([N+](=O)[O-])c1 + water (O): nitration of the aromatic ring with nitric acid; -29.9; -28.2
O=C(O)CC(=O)OOc1ccccc1 + methane (C) → CCC(=O)OOc1ccccc1 + formic acid (O=CO): exchange of groups with methane; 6.3; 3.9
O=C(O)CC(=O)OOc1ccccc1 + methylamine (CN) → CNC(=O)CC(=O)OOc1ccccc1 + water (O): condensation of the acid with methylamine; -9.3; -8.4
O=C(O)CC(=O)OS + methylamine (CN) → CNC(=O)CC(=O)OS + water (O): condensation of the acid with methylamine; -9.9; -9.0
O=C(O)CC(=O)OS + methane (C) → propionic acid (CCC(=O)O) + O=COS: exchange of groups with methane; 5.2; 3.2
O=C(O)CC(=O)OS + chlorine (ClCl) → O=C(O)C(Cl)C(=O)OS + hydrogen chloride (Cl): chlorination of a saturated carbon; -20.6; -19.9
O=C(O)CC(=O)OS → CC(=O)OS + carbon dioxide (O=C=O): loss of carbon dioxide; -11.3; -22.2
O=C(O)CC(=O)OS + methanol (CO) → COC(=O)CC(=O)OS + water (O): esterification with methanol; -5.3; -4.1
O=C(O)CC(=O)OS + methane (C) → CCC(=O)OS + formic acid (O=CO): exchange of groups with methane; 5.0; 3.1
O=C(O)CC(=O)Oc1ccc(C(F)(F)F)cc1 + methane (C) → CCC(=O)Oc1ccc(C(F)(F)F)cc1 + formic acid (O=CO): exchange of groups with methane; 6.0; 3.6
O=C(O)CC(=O)Oc1ccc(C(F)(F)F)cc1 → CC(=O)Oc1ccc(C(F)(F)F)cc1 + carbon dioxide (O=C=O): loss of carbon dioxide; -10.3; -21.8
O=C(O)CC(=O)Oc1ccc(C(F)(F)F)cc1 + chlorine (ClCl) → O=C(O)CC(=O)Oc1ccc(C(F)(F)F)cc1Cl + hydrogen chloride (Cl): chlorination of the aromatic ring; -27.2; -26.5
O=C(O)CC(=O)Oc1ccc(C(F)(F)F)cc1 + chlorine (ClCl) → O=C(O)CC(=O)Oc1ccc(C(F)(F)F)c(Cl)c1 + hydrogen chloride (Cl): chlorination of the aromatic ring; -25.7; -24.8
O=C(O)CC(=O)Oc1ccc(C(F)(F)F)cc1 + nitric acid (O[N+](=O)[O-]) → O=C(O)CC(=O)Oc1ccc(C(F)(F)F)c([N+](=O)[O-])c1 + water (O): nitration of the aromatic ring with nitric acid; -21.3; -19.3
O=C(O)CC(=O)Oc1ccc(C(F)(F)F)cc1 + methylamine (CN) → CNC(=O)CC(=O)Oc1ccc(C(F)(F)F)cc1 + water (O): condensation of the acid with methylamine; -8.9; -8.0
O=C(O)CC(=O)Oc1ccc(C(F)(F)F)cc1 + chlorine (ClCl) → O=C(O)C(Cl)C(=O)Oc1ccc(C(F)(F)F)cc1 + hydrogen chloride (Cl): chlorination of a saturated carbon; -20.7; -19.8
O=C(O)CC(=O)Oc1ccc(C(F)(F)F)cc1 + methanol (CO) → COC(=O)CC(=O)Oc1ccc(C(F)(F)F)cc1 + water (O): esterification with methanol; -5.4; -4.0
O=C(O)CC(=O)Oc1ccc(F)cc1 + methane (C) → CCC(=O)Oc1ccc(F)cc1 + formic acid (O=CO): exchange of groups with methane; 6.2; 3.7
O=C(O)CC(=O)Oc1ccc(F)cc1 + chlorine (ClCl) → O=C(O)C(Cl)C(=O)Oc1ccc(F)cc1 + hydrogen chloride (Cl): chlorination of a saturated carbon; -20.9; -20.1
O=C(O)CC(=O)Oc1ccc(F)cc1 + methane (C) → acetic acid (CC(=O)O) + CC(=O)Oc1ccc(F)cc1: exchange of groups with methane; -1.0; -4.5
O=C(O)CC(=O)Oc1ccc(F)cc1 + water (O) → malonic acid (O=C(O)CC(=O)O) + Oc1ccc(F)cc1: hydrolysis of the C(=O)-O bond; -1.1; -2.5
O=C(O)CC(=O)Oc1ccc(F)cc1 + nitric acid (O[N+](=O)[O-]) → O=C(O)CC(=O)Oc1ccc(F)c([N+](=O)[O-])c1 + water (O): nitration of the aromatic ring with nitric acid; -22.6; -20.9
O=C(O)CC(=O)Oc1ccc(F)cc1 + methylamine (CN) → CNC(=O)CC(=O)Oc1ccc(F)cc1 + water (O): condensation of the acid with methylamine; -9.2; -8.4
O=C(O)CC(=O)Oc1ccc(F)cc1 + chlorine (ClCl) → O=C(O)CC(=O)Oc1ccc(F)cc1Cl + hydrogen chloride (Cl): chlorination of the aromatic ring; -27.5; -26.8
O=C(O)CC(=O)Oc1ccc(F)cc1 → CC(=O)Oc1ccc(F)cc1 + carbon dioxide (O=C=O): loss of carbon dioxide; -10.0; -21.6